Conformers of Cl[C@H]1CO[C@H]2[C@@H]3CCCC[C@@H]3CCN[C@H]2C1 (calculated, gas phase, atoms numbered as in the SMILES, hydrogens last, from a machine-learned potential, ±0.1 kcal/mol):

conformer: shape | ΔE (kcal/mol)
1: Cl1 on C2 axial; C6 on C5 equatorial; N14 on C15 axial; C5 on C6 axial; C12 on C11 equatorial | 0.00
2: differs in other angles | 3.33
3: differs in other angles | 6.89
4: differs in other angles | 6.92
5: differs in other angles | 6.95